## Reaction energies (computed, gas phase, 298.15 K, from a machine-learned potential, ±0.03 eV)

reaction: ΔH (eV)
CC(C)(C)C=CC(=O)OCC(=O)CCl + Cl ⇌ CC(=O)COC(=O)C=CC(C)(C)C + ClCl: 1.078
CC(=O)COC(=O)CCC(C)(C)C ⇌ CC(=O)COC(=O)C=CC(C)(C)C + [H][H]: 1.168
CC(C)(C)C=CC(=O)OCC(C)(O)O ⇌ CC(=O)COC(=O)C=CC(C)(C)C + O: 0.343
CC(COC(=O)C=CC(C)(C)C)=NO + O ⇌ CC(=O)COC(=O)C=CC(C)(C)C + NO: 0.474